# Bonds broken and formed, computed (gas phase, 298.15 K, bond dissociation enthalpies in kJ/mol, ±2 kJ/mol)

CC(=O)NC1CCCC1N + F (hydrogen fluoride) → CC(=O)NF + NC1CCCC1 (aminocyclopentane): ΔH 263.1 kJ/mol
  broken: N-C in CC(=O)NC1CCCC1N 400.7, F-H in F (hydrogen fluoride) 570.3
  formed: N-F in CC(=O)NF 300.9, C-H in NC1CCCC1 (aminocyclopentane) 407.0